## Computed conformers (isolated molecules, atoms numbered as in the SMILES, hydrogens last, ±0.4 kJ/mol)

### N#CCCC(=O)/N=C\c1ccc([N+](=O)[O-])cc1

conformer,shape,relative energy (kJ/mol)
1,C2-C3-C4-C5 -68°; C3-C4-C5-O6 -14°; C4-C5-N7-C8 -89°; N7-C8-C9-C10 -19°; C11-C12-N13-O14 179°,0.00
2,C2-C3-C4-C5 -69°; C3-C4-C5-O6 -14°; C4-C5-N7-C8 -91°; N7-C8-C9-C10 -16°; C11-C12-N13-O14 179°,0.02
3,C2-C3-C4-C5 -178°; C3-C4-C5-O6 -3°; C4-C5-N7-C8 -89°; N7-C8-C9-C10 -28°; C11-C12-N13-O14 0°,6.32
4,C2-C3-C4-C5 -74°; C3-C4-C5-O6 -155°; C4-C5-N7-C8 92°; N7-C8-C9-C10 -144°; C11-C12-N13-O14 -1°,7.61

### N#CCCC(=O)/N=C/c1ccco1

conformer,shape,relative energy (kJ/mol)
1,C2-C3-C4-C5 180°; C3-C4-C5-O6 0°; C4-C5-N7-C8 -180°; N7-C8-C9-C10 0°,0.00
2,C2-C3-C4-C5 -69°; C3-C4-C5-O6 -14°; C4-C5-N7-C8 -145°; N7-C8-C9-C10 2°,0.27
3,C2-C3-C4-C5 70°; C3-C4-C5-O6 16°; C4-C5-N7-C8 144°; N7-C8-C9-C10 179°,0.91
4,C2-C3-C4-C5 180°; C3-C4-C5-O6 0°; C4-C5-N7-C8 -180°; N7-C8-C9-C10 -180°,1.74
5,C2-C3-C4-C5 -57°; C3-C4-C5-O6 147°; C4-C5-N7-C8 138°; N7-C8-C9-C10 179°,2.39

### N#CCCC(=O)/N=C\c1ccco1

conformer,shape,relative energy (kJ/mol)
1,C2-C3-C4-C5 74°; C3-C4-C5-O6 16°; C4-C5-N7-C8 96°; N7-C8-C9-C10 176°,0.00
2,C2-C3-C4-C5 -69°; C3-C4-C5-O6 -9°; C4-C5-N7-C8 -95°; N7-C8-C9-C10 -10°,4.67
3,C2-C3-C4-C5 -178°; C3-C4-C5-O6 -8°; C4-C5-N7-C8 -95°; N7-C8-C9-C10 -178°,7.95
4,C2-C3-C4-C5 -180°; C3-C4-C5-O6 -2°; C4-C5-N7-C8 -97°; N7-C8-C9-C10 -14°,9.65

### N#CCCC(=O)/N=C/c1cccs1

conformer,shape,relative energy (kJ/mol)
1,C2-C3-C4-C5 -69°; C3-C4-C5-O6 -15°; C4-C5-N7-C8 -145°; N7-C8-C9-C10 -180°,0.00
2,C2-C3-C4-C5 -70°; C3-C4-C5-O6 -13°; C4-C5-N7-C8 -147°; N7-C8-C9-C10 180°,0.03
3,C2-C3-C4-C5 -180°; C3-C4-C5-O6 0°; C4-C5-N7-C8 180°; N7-C8-C9-C10 -180°,0.12
4,C2-C3-C4-C5 57°; C3-C4-C5-O6 -147°; C4-C5-N7-C8 -139°; N7-C8-C9-C10 -178°,1.98
5,C2-C3-C4-C5 180°; C3-C4-C5-O6 0°; C4-C5-N7-C8 180°; N7-C8-C9-C10 0°,6.51

### N#Cc1ccc(/C=N\C(=O)CC(F)(F)F)cc1

conformer,shape,relative energy (kJ/mol)
1,C5-C6-C7-N8 -152°; C7-N8-C9-O10 -82°; N8-C9-C11-C12 -78°; C9-C11-C12-F13 64°,0.00
2,C5-C6-C7-N8 19°; C7-N8-C9-O10 -97°; N8-C9-C11-C12 -173°; C9-C11-C12-F13 -65°,2.10
3,C5-C6-C7-N8 13°; C7-N8-C9-O10 -92°; N8-C9-C11-C12 -171°; C9-C11-C12-F13 -65°,2.13

### N#Cc1ccc(/C=N/C(=O)CC(N)=O)cc1

conformer,shape,relative energy (kJ/mol)
1,C5-C6-C7-N8 178°; C7-N8-C9-O10 45°; N8-C9-C11-C12 161°; C9-C11-C12-N13 28°; C11-C12-N13-H22 -15°; hydrogen bond N13-H···O10 1.98 Å,0.00
2,C5-C6-C7-N8 0°; C7-N8-C9-O10 48°; N8-C9-C11-C12 -157°; C9-C11-C12-N13 -25°; C11-C12-N13-H22 177°; hydrogen bond N13-H···O10 1.98 Å,1.25
3,C5-C6-C7-N8 0°; C7-N8-C9-O10 -52°; N8-C9-C11-C12 138°; C9-C11-C12-N13 36°; C11-C12-N13-H22 -14°; hydrogen bond N13-H···O10 2.02 Å,1.40
4,C5-C6-C7-N8 -176°; C7-N8-C9-O10 71°; N8-C9-C11-C12 71°; C9-C11-C12-N13 -166°; C11-C12-N13-H22 -4°,4.58
5,C5-C6-C7-N8 -178°; C7-N8-C9-O10 69°; N8-C9-C11-C12 67°; C9-C11-C12-N13 -160°; C11-C12-N13-H22 -175°,4.72